Calculated positions (Å) and forces (eV/Å, ±0.009), distorted molecules. Atoms in the order of the SMILES, hydrogens last

CP(C)CN(C=O)C[S@](C)=O:

Energy above the relaxed shape: 1.635 eV

atom x y z Fx Fy Fz
C1 0.761 -0.357 2.818 1.683 0.315 1.482
P2 -0.191 -1.158 1.519 0.310 0.216 -1.122
C3 0.466 -2.883 1.609 3.727 4.300 -2.702
C4 0.884 -0.514 0.056 -2.844 0.335 -0.614
N5 0.491 0.948 -0.217 2.363 -3.234 0.411
C6 1.419 1.929 0.009 -1.128 -2.056 1.652
O7 1.133 3.069 -0.152 0.490 2.554 -0.686
C8 -0.703 1.204 -0.877 -2.173 -1.596 0.171
S9 -0.622 0.991 -2.686 0.646 -4.331 -0.380
C10 -2.328 1.370 -2.992 -1.429 -0.223 -0.319
O11 -0.460 -0.618 -2.891 -0.434 4.146 0.544
H12 0.626 0.777 2.761 0.327 -1.569 0.203
H13 0.409 -0.735 3.824 0.233 0.637 -0.977
H14 1.891 -0.668 2.767 -1.901 0.833 0.004
H15 0.152 -3.335 2.409 -1.689 -2.440 4.670
H16 1.604 -2.833 1.592 -1.380 -0.352 -0.080
H17 0.074 -3.357 0.789 -0.578 -1.361 -2.133
H18 1.915 -0.587 0.288 1.016 0.149 0.223
H19 0.640 -1.140 -0.843 0.310 0.746 0.661
H20 2.260 1.520 0.611 0.188 0.401 -0.641
H21 -1.007 2.197 -0.653 -0.364 1.004 -0.034
H22 -1.522 0.463 -0.533 1.283 1.058 -0.493
H23 -2.437 2.464 -2.764 -0.233 -1.035 -0.055
H24 -2.468 1.229 -4.098 0.057 0.097 1.091
H25 -3.071 0.667 -2.424 1.518 1.407 -0.877

N#CC/C=C\[C@H]1C[C@H]1C(F)F:

Energy above the relaxed shape: 11.012 eV

atom x y z Fx Fy Fz
N1 1.919 -2.022 -1.069 -2.518 1.868 12.391
C2 1.618 -1.817 0.363 1.353 -2.179 -12.017
C3 1.130 -1.616 1.731 -7.894 5.177 -7.799
C4 0.669 0.104 1.874 2.063 -5.793 0.081
C5 -0.215 0.712 1.172 -1.762 -14.407 -3.605
C6 -0.895 -0.147 0.070 -2.473 -1.634 9.974
C7 -2.033 0.594 -0.579 0.642 5.142 0.753
C8 -0.839 0.263 -1.207 4.707 -6.787 -9.771
C9 0.379 1.013 -1.634 -12.051 2.915 -4.517
F10 0.001 1.300 -3.181 1.010 -0.964 2.046
F11 0.201 2.193 -1.229 1.910 3.873 2.223
H12 1.866 -1.613 2.227 9.886 -0.361 7.491
H13 0.309 -2.052 2.152 -1.923 -2.052 0.348
H14 1.371 0.466 2.521 1.283 1.532 1.707
H15 -0.103 1.568 1.269 0.136 14.463 0.785
H16 -1.170 -1.218 0.596 0.905 2.591 -2.210
H17 -1.969 1.710 -0.600 -0.373 -0.593 1.452
H18 -2.989 0.382 -0.819 -2.473 -1.874 -0.940
H19 -0.822 -0.722 -1.979 -0.281 2.523 1.908
H20 1.191 0.589 -1.792 7.852 -3.437 -0.299

Clc1ccc(C=C=CBr)cc1:

Energy above the relaxed shape: 0.300 eV

atom x y z Fx Fy Fz
Cl1 3.371 2.754 0.176 -0.121 -0.025 0.151
C2 1.954 1.754 -0.016 2.152 0.038 1.278
C3 1.703 0.763 0.929 -1.261 -0.108 -0.748
C4 0.590 -0.037 0.729 0.053 -0.301 0.283
C5 -0.224 0.128 -0.401 -1.255 -0.850 0.180
C6 -1.463 -0.693 -0.622 1.967 0.466 1.062
C7 -1.855 -1.622 0.198 -1.067 -1.617 1.574
C8 -2.288 -2.545 1.045 0.968 0.618 -1.303
Br9 -1.630 -4.347 0.933 -0.186 0.388 0.041
C10 0.084 1.083 -1.328 1.459 0.952 0.214
C11 1.239 1.887 -1.131 -2.452 1.136 -3.277
H12 2.319 0.664 1.776 0.614 -0.139 0.825
H13 0.325 -0.820 1.439 0.158 0.206 -0.080
H14 -1.982 -0.537 -1.514 -0.764 0.276 -1.282
H15 -2.997 -2.389 1.832 -0.142 0.064 0.197
H16 -0.523 1.256 -2.189 -0.284 -0.036 -0.379
H17 1.415 2.687 -1.914 0.161 -1.069 1.262